Reaction enthalpies from bond strengths (calculated, gas phase, 298.15 K, bond dissociation enthalpies in kJ/mol, machine-learned potential, ±3 kJ/mol):

CP(C)C(O)(C#N)Cc1ccc(Cl)cc1 + chlorine, ClCl -> Clc1ccc(Cl)cc1 + CP(C)C(O)(C#N)CCl; broken C-C in CP(C)C(O)(C#N)Cc1ccc(Cl)cc1 438.9, Cl-Cl in chlorine, ClCl 242.0; formed C-Cl in Clc1ccc(Cl)cc1 405.5, C-Cl in CP(C)C(O)(C#N)CCl 350.8; ΔH 680.9 - 756.3 = -75.4 kJ/mol